**Calculated bonds broken and formed (isolated molecules, 298.15 K, bond dissociation enthalpies in kJ/mol, from a machine-learned potential, ±2 kJ/mol)**

C=CC=C(O)CC=O + hydrogen peroxide, OO → O=CCO + C=CC=C(O)O
Broken: C-C in C=CC=C(O)CC=O 401.3, O-O in hydrogen peroxide, OO 209.5
Formed: C-O in O=CCO 369.5, C-O in C=CC=C(O)O 474.5
ΔH = 610.8 - 844.0 = -233.2 kJ/mol